Computed conformers (gas phase, atoms numbered as in the SMILES, hydrogens last, ±0.1 kcal/mol):

C=C[C@@H](N/C=C\C(=O)O)C1CCC1:

conformer: shape, relative energy (kcal/mol)
- 1: C1-C2-C3-N4 -2°; C2-C3-N4-C5 -90°; C3-N4-C5-C6 168°; C5-C6-C7-O8 1°; C6-C7-O9-H21 180°; hydrogen bond N4-H···O8 1.93 Å, 0.00
- 2: C1-C2-C3-N4 123°; C2-C3-N4-C5 -72°; C3-N4-C5-C6 174°; C5-C6-C7-O8 0°; C6-C7-O9-H21 180°; hydrogen bond N4-H···O8 1.96 Å, 0.38
- 3: C1-C2-C3-N4 127°; C2-C3-N4-C5 -142°; C3-N4-C5-C6 -170°; C5-C6-C7-O8 0°; C6-C7-O9-H21 180°; hydrogen bond N4-H···O8 1.94 Å, 0.98
- 4: C1-C2-C3-N4 121°; C2-C3-N4-C5 -67°; C3-N4-C5-C6 180°; C5-C6-C7-O8 0°; C6-C7-O9-H21 -180°; hydrogen bond N4-H···O8 1.93 Å, 1.05
- 5: C1-C2-C3-N4 -3°; C2-C3-N4-C5 83°; C3-N4-C5-C6 -169°; C5-C6-C7-O8 -1°; C6-C7-O9-H21 -180°; hydrogen bond N4-H···O8 1.95 Å, 1.14

C=C[C@@H](N/C=C/C(=O)O)[S@@](C)=O:

- 1: C1-C2-C3-N4 -3°; C2-C3-N4-C5 -87°; C3-N4-C5-C6 3°; C5-C6-C7-O8 1°; C6-C7-O9-H20 180°; hydrogen bond N4-H···O12 2.13 Å, 0.00
- 2: C1-C2-C3-N4 -3°; C2-C3-N4-C5 -87°; C3-N4-C5-C6 3°; C5-C6-C7-O8 -180°; C6-C7-O9-H20 -179°; hydrogen bond N4-H···O12 2.12 Å, 0.56
- 3: C1-C2-C3-N4 131°; C2-C3-N4-C5 -137°; C3-N4-C5-C6 -161°; C5-C6-C7-O8 -1°; C6-C7-O9-H20 180°, 1.49
- 4: C1-C2-C3-N4 132°; C2-C3-N4-C5 -51°; C3-N4-C5-C6 -160°; C5-C6-C7-O8 1°; C6-C7-O9-H20 180°; hydrogen bond N4-H···O12 2.25 Å, 1.84
- 5: C1-C2-C3-N4 -16°; C2-C3-N4-C5 -76°; C3-N4-C5-C6 16°; C5-C6-C7-O8 -1°; C6-C7-O9-H20 -180°; hydrogen bond N4-H···O12 2.20 Å, 2.04

C=C[C@@H](N/C=C\C(=O)O)[S@@](C)=O:

- 1: C1-C2-C3-N4 162°; C2-C3-N4-C5 -162°; C3-N4-C5-C6 -168°; C5-C6-C7-O8 0°; C6-C7-O9-H20 -180°; hydrogen bond N4-H···O8 1.92 Å, 0.00
- 2: C1-C2-C3-N4 -118°; C2-C3-N4-C5 55°; C3-N4-C5-C6 165°; C5-C6-C7-O8 0°; C6-C7-O9-H20 180°; hydrogen bond N4-H···O8 1.90 Å, 0.51
- 3: C1-C2-C3-N4 127°; C2-C3-N4-C5 54°; C3-N4-C5-C6 166°; C5-C6-C7-O8 1°; C6-C7-O9-H20 180°; hydrogen bond N4-H···O8 1.90 Å, 0.57
- 4: C1-C2-C3-N4 2°; C2-C3-N4-C5 -132°; C3-N4-C5-C6 -172°; C5-C6-C7-O8 -1°; C6-C7-O9-H20 180°; hydrogen bond N4-H···O8 1.98 Å, 0.85
- 5: C1-C2-C3-N4 130°; C2-C3-N4-C5 -36°; C3-N4-C5-C6 -169°; C5-C6-C7-O8 0°; C6-C7-O9-H20 -180°; hydrogen bond N4-H···O8 1.99 Å, 2.19

C=C[C@@H](N/C=C\C(=O)O)[S@](C)=O:

- 1: C1-C2-C3-N4 3°; C2-C3-N4-C5 -164°; C3-N4-C5-C6 -165°; C5-C6-C7-O8 -1°; C6-C7-O9-H20 -180°; hydrogen bond N4-H···O8 1.89 Å, 0.00
- 2: C1-C2-C3-N4 7°; C2-C3-N4-C5 -136°; C3-N4-C5-C6 -175°; C5-C6-C7-O8 -1°; C6-C7-O9-H20 180°; hydrogen bond N4-H···O8 1.94 Å, 1.85
- 3: C1-C2-C3-N4 13°; C2-C3-N4-C5 61°; C3-N4-C5-C6 168°; C5-C6-C7-O8 0°; C6-C7-O9-H20 180°; hydrogen bond N4-H···O8 1.92 Å, 2.45
- 4: C1-C2-C3-N4 128°; C2-C3-N4-C5 -160°; C3-N4-C5-C6 -169°; C5-C6-C7-O8 -2°; C6-C7-O9-H20 -180°; hydrogen bond N4-H···O8 1.96 Å, 3.86

C=C[C@@H](N/C=C/C(=O)O)c1ccc(Cl)cc1:

- 1: C1-C2-C3-N4 -4°; C2-C3-N4-C5 -80°; C3-N4-C5-C6 10°; C5-C6-C7-O8 0°; C6-C7-O9-H24 180°, 0.00
- 2: C1-C2-C3-N4 117°; C2-C3-N4-C5 -166°; C3-N4-C5-C6 -12°; C5-C6-C7-O8 1°; C6-C7-O9-H24 180°, 0.13
- 3: C1-C2-C3-N4 130°; C2-C3-N4-C5 -75°; C3-N4-C5-C6 10°; C5-C6-C7-O8 0°; C6-C7-O9-H24 -180°, 1.12
- 4: C1-C2-C3-N4 16°; C2-C3-N4-C5 -167°; C3-N4-C5-C6 5°; C5-C6-C7-O8 -1°; C6-C7-O9-H24 -180°, 1.18

C=C[C@@H](N/C=C/C(=O)OC)C(F)F:

- 1: C1-C2-C3-N4 4°; C2-C3-N4-C5 -81°; C3-N4-C5-C6 -7°; C5-C6-C7-O8 0°; C6-C7-O9-C10 180°, 0.00
- 2: C1-C2-C3-N4 117°; C2-C3-N4-C5 -77°; C3-N4-C5-C6 -11°; C5-C6-C7-O8 0°; C6-C7-O9-C10 -180°, 0.36
- 3: C1-C2-C3-N4 124°; C2-C3-N4-C5 -158°; C3-N4-C5-C6 3°; C5-C6-C7-O8 1°; C6-C7-O9-C10 180°, 0.71
- 4: C1-C2-C3-N4 -9°; C2-C3-N4-C5 -79°; C3-N4-C5-C6 15°; C5-C6-C7-O8 178°; C6-C7-O9-C10 179°, 1.47
- 5: C1-C2-C3-N4 13°; C2-C3-N4-C5 69°; C3-N4-C5-C6 -15°; C5-C6-C7-O8 0°; C6-C7-O9-C10 179°, 1.67